Bond dissociation enthalpy by substituent (computed, isolated molecules, 298.15 K, machine-learned potential, ±3 kJ/mol)

substituent  molecule                           product                                     bond dissociation enthalpy (kJ/mol)
mercapto     SCCc1cccc(-c2ccccc2)c1             [CH2]CS + [c]1cccc(-c2ccccc2)c1             429.8
formyl       O=CCCc1cccc(-c2ccccc2)c1           [CH2]CC=O + [c]1cccc(-c2ccccc2)c1           430.8
isopropyl    CC(C)CCc1cccc(-c2ccccc2)c1         [CH2]CC(C)C + [c]1cccc(-c2ccccc2)c1         431.5
methoxy      COCCc1cccc(-c2ccccc2)c1            [CH2]COC + [c]1cccc(-c2ccccc2)c1            434.0
nitro        O=[N+]([O-])CCc1cccc(-c2ccccc2)c1  [CH2]C[N+](=O)[O-] + [c]1cccc(-c2ccccc2)c1  438.0

substituent     molecule                     product                               bond dissociation enthalpy (kJ/mol)
methylsulfonyl  CS(=O)(=O)CNc1cccc(C2CC2)c1  CS(=O)(=O)[CH]Nc1cccc(C2CC2)c1 + [H]  362.9
dimethylamino   CN(C)CNc1cccc(C2CC2)c1       CN(C)[CH]Nc1cccc(C2CC2)c1 + [H]       380.8
H               CNc1cccc(C2CC2)c1            [CH2]Nc1cccc(C2CC2)c1 + [H]           381.7
methoxy         COCNc1cccc(C2CC2)c1          CO[CH]Nc1cccc(C2CC2)c1 + [H]          386.9
hydroxy         OCNc1cccc(C2CC2)c1           O[CH]Nc1cccc(C2CC2)c1 + [H]           397.0

substituent      molecule                           product                                      bond dissociation enthalpy (kJ/mol)
ethynyl          C#CCNS(=O)(=O)CCc1ccccc1           C#C[CH2] + [NH]S(=O)(=O)CCc1ccccc1           316.4
formyl           O=CCNS(=O)(=O)CCc1ccccc1           [CH2]C=O + [NH]S(=O)(=O)CCc1ccccc1           341.9
nitro            O=[N+]([O-])CNS(=O)(=O)CCc1ccccc1  [CH2][N+](=O)[O-] + [NH]S(=O)(=O)CCc1ccccc1  371.8
trifluoromethyl  O=S(=O)(CCc1ccccc1)NCC(F)(F)F      [NH]S(=O)(=O)CCc1ccccc1 + [CH2]C(F)(F)F      379.3
fluoro           O=S(=O)(CCc1ccccc1)NCF             [NH]S(=O)(=O)CCc1ccccc1 + [CH2]F             406.0